## Conformers of C#CC[C@H](F)c1ccccc1, computed (gas phase, atoms numbered as in the SMILES, hydrogens last, from a machine-learned potential, ±0.004 eV)

| conformer | shape | relative energy (eV) |
| --- | --- | --- |
| 1 | C2-C3-C4-F5 -173°; C3-C4-C6-C7 -98° | 0.000 |
| 2 | C2-C3-C4-F5 -64°; C3-C4-C6-C7 95° | 0.024 |
| 3 | C2-C3-C4-F5 65°; C3-C4-C6-C7 -85° | 0.034 |